Computed acidities of CC(=O)OC1CC(C=O)OC1=O (gas phase, 298.15 K, machine-learned potential, ±2 kJ/mol)

ion formed: atom; deprotonation enthalpy (kJ/mol)
CC(=O)OC1C[C-](C=O)OC1=O: C; 1464
CC(=O)O[C-]1CC(C=O)OC1=O: C; 1492
[CH2-]C(=O)OC1CC(C=O)OC1=O: C; 1494